## Calculated dissociation curves (gas phase, molecules kept rigid in the shapes that they have in contact, zero with the same shapes far apart, from a machine-learned potential, ±0.1 kcal/mol)

### O/N=C/C[SiH3] and Fc1ccccc1, N···C

distance (Å)  energy (kcal/mol)
2.90          -1.9
3.10          -4.1
3.30          -4.6
3.50          -4.3
3.70          -3.7
4.00          -2.8
4.30          -2.1
4.80          -1.2
5.30          -0.7
6.30          -0.3
7.30          -0.1
9.30          0.0

### O=C[O-] and CP, O···P

distance (Å)  energy (kcal/mol)
2.67          -5.9
2.87          -8.9
3.07          -9.6
3.27          -9.2
3.47          -8.4
3.77          -6.9
4.07          -5.5
4.57          -3.7
5.07          -2.6
6.07          -1.3
7.07          -0.7
9.07          -0.3

### C[C@@H]1CC(=O)N1 and O, O···H

distance (Å)  energy (kcal/mol)
1.50          -4.0
1.70          -8.9
1.90          -10.0
2.10          -9.4
2.30          -8.3
2.60          -6.4
2.90          -4.7
3.40          -2.9
3.90          -1.8
4.90          -0.8
5.90          -0.4
7.90          -0.2